# Geometry (computed, isolated molecules, Å, at the energy minimum)

23
C7H12O3S
C 0.160 -1.423 -0.463
H -3.680 -2.160 1.490
H 0.479 0.630 -2.616
C -3.333 -1.518 0.689
S 2.483 1.818 -0.246
H 1.895 1.865 2.099
O -1.939 -1.814 0.535
C 1.123 0.117 -1.905
H 1.043 3.128 1.173
C 1.046 0.767 -0.517
H 0.402 -0.204 1.352
H 2.761 3.310 1.561
H 1.904 -0.839 0.649
H -3.469 -0.471 0.946
C 0.919 -0.434 0.422
C 1.984 2.596 1.299
C -1.327 -1.112 -0.431
H 0.152 1.387 -0.453
O 0.689 -1.238 -1.753
O -1.879 -0.309 -1.137
H 2.144 0.095 -2.287
H 0.311 -2.460 -0.172
H -3.866 -1.730 -0.234
SMILES: COC(=O)[C@@H]1C[C@@H](SC)CO1